## Electron affinities of radicals, computed (isolated molecules, 298.15 K, ±0.4 kcal/mol)

radical          anion             electron affinity (kcal/mol)
FCOC[S]          FCOC[S-]          57.3
N#C[CH]COCC1CO1  N#C[CH-]COCC1CO1  45.8